**Weakest bonds (calculated, isolated molecules, 298.15 K, ±0.02 eV)**

| molecule | weakest bond | bond dissociation enthalpy (eV) |
| --- | --- | --- |
| COOc1cccc(CC#N)c1 | O-O | 0.819 |
| NCCO[N+](=O)[O-] | N-O | 1.796 |
| O=C(O)CC(=O)OOc1ccccc1 | O-O | 0.712 |
| COOCC(=O)OCBr | O-O | 1.728 |